**Calculated conformers (isolated molecules, atoms numbered as in the SMILES, hydrogens last, ±0.1 kcal/mol)**

**N#C[C@H]1C=C[C@@H](CO)C=C1**

conformer	shape	ΔE (kcal/mol)
1	C5-C6-C7-O8 59°; C6-C7-O8-H17 52°	0.00
2	C5-C6-C7-O8 -172°; C6-C7-O8-H17 -173°	0.01
3	C5-C6-C7-O8 -62°; C6-C7-O8-H17 82°	0.37
4	C5-C6-C7-O8 63°; C6-C7-O8-H17 180°	1.53

**NCC1CCOCC1**

conformer	shape	ΔE (kcal/mol)
1	H9-N1-C2-C3 -69°; N1-C2-C3-C4 176°; C2 on C3 equatorial	0.00
2	H9-N1-C2-C3 -62°; N1-C2-C3-C4 -176°; C2 on C3 equatorial	0.11
3	H9-N1-C2-C3 59°; N1-C2-C3-C4 -63°; C2 on C3 equatorial	0.71
4	H9-N1-C2-C3 168°; N1-C2-C3-C4 62°; C2 on C3 equatorial	0.72
5	H9-N1-C2-C3 73°; N1-C2-C3-C4 63°; C2 on C3 axial	4.41

**C=Cc1cccc(-c2ccc(OC)cc2)c1**

conformer	shape	ΔE (kcal/mol)
1	C1-C2-C3-C4 -9°; C6-C7-C8-C9 -38°; C10-C11-O12-C13 0°	0.00
2	C1-C2-C3-C4 170°; C6-C7-C8-C9 -38°; C10-C11-O12-C13 180°	0.00
3	C1-C2-C3-C4 170°; C6-C7-C8-C9 142°; C10-C11-O12-C13 179°	0.00
4	C1-C2-C3-C4 -10°; C6-C7-C8-C9 37°; C10-C11-O12-C13 -179°	0.02

**NS(=O)(=O)c1c(Cl)c(F)cc([P@@](CS)CC(=O)Br)c1CO**

conformer	shape	ΔE (kcal/mol)
1	H22-N1-S2-O3 123°; N1-S2-C5-C6 -50°; C10-C11-P12-C13 3°; C11-P12-C13-S14 177°; P12-C13-S14-H27 -86°; hydrogen bond O21-H···O4 1.99 Å	0.00
2	H22-N1-S2-O3 -116°; N1-S2-C5-C6 67°; C10-C11-P12-C13 6°; C11-P12-C13-S14 175°; P12-C13-S14-H27 -148°; hydrogen bond O21-H···O4 2.05 Å	2.88
3	H22-N1-S2-O3 -18°; N1-S2-C5-C6 -132°; C10-C11-P12-C13 -10°; C11-P12-C13-S14 175°; P12-C13-S14-H27 53°	2.99
4	H22-N1-S2-O3 13°; N1-S2-C5-C6 66°; C10-C11-P12-C13 6°; C11-P12-C13-S14 173°; P12-C13-S14-H27 52°; hydrogen bond O21-H···O4 2.05 Å	3.12
5	H22-N1-S2-O3 13°; N1-S2-C5-C6 55°; C10-C11-P12-C13 -9°; C11-P12-C13-S14 -76°; P12-C13-S14-H27 -176°; hydrogen bond O21-H···O3 1.97 Å	5.39

**c1ncc2c(n1)[C@@H]1CCOC[C@@H]1CCC2**

conformer	shape	ΔE (kcal/mol)
1	C5 on C7 equatorial; C13 on C12 axial	0.00
2	C5 on C7 axial; C13 on C12 equatorial	1.30
3	C5 on C7 axial; C13 on C12 equatorial	2.22
4	differs in other angles	6.15

**CC(C)[C@@H]1[C@@H](C#N)C(Cl)(Cl)[C@@]2(C)CSC[C@H]12**

conformer	shape	ΔE (kcal/mol)
1	C1-C2-C4-C5 -169°	0.00
2	C1-C2-C4-C5 57°	2.22
3	C1-C2-C4-C5 -171°	2.54